Calculated reaction enthalpies from bond strengths (gas phase, 298.15 K, bond dissociation enthalpies in kcal/mol, machine-learned potential, ±0.6 kcal/mol)

NCc1cccc(F)c1CN + OO -> NCc1cccc(F)c1O + NCO
Broken: C-C in NCc1cccc(F)c1CN 98.3, O-O in OO 50.1
Formed: C-O in NCc1cccc(F)c1O 116.1, C-O in NCO 92.4
ΔH = 148.4 - 208.5 = -60.1 kcal/mol